Computed bonds broken and formed (gas phase, 298.15 K, bond dissociation enthalpies in kJ/mol, ±1.9 kJ/mol):

CC(C)c1cc(N(C)C)no1 + chlorine, ClCl → CC(C)c1onc(N(C)C)c1Cl + hydrogen chloride, Cl: ΔH -103 kJ/mol
  broken: C-H in CC(C)c1cc(N(C)C)no1 502, Cl-Cl in chlorine, ClCl 242
  formed: C-Cl in CC(C)c1onc(N(C)C)c1Cl 416, H-Cl in hydrogen chloride, Cl 431

CCN=CCO + chlorine, ClCl → hydrogen chloride, Cl + CCN=CC(O)Cl: ΔH -138 kJ/mol
  broken: H-C in CCN=CCO 331, Cl-Cl in chlorine, ClCl 242
  formed: H-Cl in hydrogen chloride, Cl 431, C-Cl in CCN=CC(O)Cl 280

CCC(C)(O)O + hydrogen bromide, Br → CCC(O)(O)Br + methane, C: ΔH 7 kJ/mol
  broken: C-C in CCC(C)(O)O 373, Br-H in hydrogen bromide, Br 365
  formed: C-Br in CCC(O)(O)Br 293, C-H in methane, C 438